## Calculated vibrations (gas phase, harmonic)

### CS(=O)(=O)[C@@]1(OC/C=N/O)CCC[C@@H](NCc2cnno2)O1, C11H18N4O6S

Frequencies (harmonic, cm-1): 17, 33, 37, 45, 64, 83, 88, 111, 114, 127, 172, 191, 210, 215, 234, 249, 254, 274, 284, 296, 305, 323, 347, 373, 376, 382, 432, 466, 480, 509, 526, 541, 552, 603, 641, 651, 680, 689, 700, 757, 786, 814, 834, 847, 885, 899, 903, 923, 953, 967, 978, 988, 1004, 1008, 1022, 1032, 1042, 1055, 1060, 1086, 1102, 1109, 1135, 1160, 1188, 1210, 1219, 1224, 1238, 1244, 1281, 1284, 1298, 1312, 1331, 1355, 1357, 1368, 1382, 1390, 1393, 1417, 1422, 1425, 1435, 1448, 1460, 1475, 1481, 1489, 1491, 1502, 1505, 1525, 1622, 1720, 3018, 3034, 3044, 3050, 3052, 3053, 3066, 3096, 3102, 3107, 3111, 3125, 3127, 3160, 3174, 3304, 3538, 3846
Zero-point energy: 198.0 kcal/mol
Entropy at 298.15 K (vibrations below 60 cm^-1 counted as 60): 639.3 J/(mol K)
Rotational constants (GHz): 0.331, 0.222, 0.166

### CC(=O)N[C@@H]1CCCC[C@@H]1[N+](=O)[O-], C8H14N2O3

Frequencies (harmonic, cm-1): 21, 39, 44, 82, 99, 126, 203, 235, 278, 304, 338, 366, 418, 458, 471, 494, 547, 571, 634, 655, 679, 767, 818, 847, 870, 903, 920, 946, 970, 1005, 1024, 1058, 1061, 1087, 1112, 1137, 1169, 1177, 1237, 1264, 1285, 1292, 1327, 1340, 1353, 1371, 1388, 1392, 1397, 1405, 1409, 1417, 1480, 1489, 1494, 1498, 1499, 1511, 1541, 1602, 1740, 3024, 3032, 3051, 3056, 3059, 3062, 3088, 3092, 3106, 3108, 3116, 3143, 3152, 3648
Zero-point energy: 143.5 kcal/mol
Entropy at 298.15 K (vibrations below 60 cm^-1 counted as 60): 473.6 J/(mol K)
Rotational constants (GHz): 1.167, 0.596, 0.498